Geometry, computed (isolated molecules, Å, at the energy minimum)

**CC(=O)NCC(=O)[C@H](O)C(C)C, C8H15NO3**

27
CC(=O)NCC(=O)[C@H](O)C(C)C
C -0.0208 -0.3035 1.7230
O 0.6250 -1.1992 2.5880
H -1.7816 -1.6331 3.3586
H 1.8242 1.7058 -4.5956
H -0.9497 -2.8720 1.2428
C 2.2214 1.9874 -3.6230
N 1.2917 0.9855 -1.6156
C 1.1116 1.8924 -2.6080
O 0.1063 2.5800 -2.6683
H -2.4499 -2.4206 0.4296
C -1.4321 -2.0996 0.6458
C -2.2411 -0.8984 2.6997
H 0.0299 1.7790 -0.1494
O 1.8717 -0.6947 0.3490
C 0.2990 0.8183 -0.5946
H -2.2809 0.0546 3.2274
H -0.0910 0.6825 2.2026
C 0.8120 -0.1134 0.4711
H 2.1236 0.4250 -1.5478
H -0.6286 0.4087 -1.0049
H 3.0718 1.3527 -3.3850
H 2.5465 3.0229 -3.6834
H -3.2622 -1.2138 2.4891
H -1.9121 -0.0099 0.7854
C -1.4451 -0.7799 1.4066
H -0.8989 -2.0238 -0.3036
H 1.4593 -1.4329 2.1603

Rotational constants (GHz): 1.902, 0.410, 0.373

**COC(=O)[C@@H]1CC[C@@H](S(=O)(=O)N[C@H]2NC[C@H]3SCC[C@H]23)CC1, C14H24N2O4S2**

46
COC(=O)[C@@H]1CC[C@@H](S(=O)(=O)N[C@H]2NC[C@H]3SCC[C@H]23)CC1
H -4.2220 4.5338 2.9972
N 0.0873 -0.6397 -3.1254
H -0.4676 -4.2112 -1.4967
H -0.8975 2.8551 0.7038
H 1.9599 -5.4062 -2.8965
H -0.6123 0.2714 0.5213
H -0.3732 -1.1522 -5.1261
H 0.9947 0.2746 3.1144
H 0.7153 2.8414 3.2847
N 1.3764 -0.7657 -1.0877
H -1.0568 -2.8892 -3.5397
H -2.9214 5.7246 2.7098
C -0.2301 2.7440 2.7471
H 1.8547 -2.7022 -2.7511
C -0.8563 1.3853 3.0540
H 2.3309 -0.8317 -1.4176
S 1.3428 -0.9578 0.5441
H 1.9231 1.8019 1.2550
H 1.3334 -1.4283 -4.7147
H 0.5245 3.8370 1.0412
C 0.3204 0.3960 1.0815
C 0.3070 -1.4616 -4.3355
C 0.0519 2.8757 1.2456
O 2.6867 -0.7417 0.9844
C 0.0105 -2.8352 -3.7679
C 0.9031 -5.1485 -2.9062
H -3.1418 5.0407 4.3270
C 0.3767 -1.4334 -1.9137
C 0.0434 0.2496 2.5767
H -0.4209 -0.7146 2.7756
O -0.6455 4.9090 3.7172
H -1.8276 1.3197 2.5607
C 0.5748 -4.1223 -1.8054
C 0.7954 -2.7847 -2.4728
S 0.5346 -4.3733 -4.5466
O -2.3752 3.7315 2.9095
H 1.1983 -4.2771 -0.9271
C -3.2155 4.8360 3.2625
H -0.5204 -1.5252 -1.2983
H -1.0346 1.2863 4.1255
O 0.6524 -2.1672 0.8782
H 0.5970 0.2304 -3.1257
C 0.9519 1.7442 0.7593
H 1.1240 1.8317 -0.3129
H 0.3216 -6.0608 -2.8063
C -1.0739 3.9098 3.1975

Rotational constants (GHz): 0.606, 0.090, 0.085

**O=C(/C=C(/O)C(F)(F)F)Cc1ccc(F)cc1, C11H8F4O2**

25
O=C(/C=C(/O)C(F)(F)F)Cc1ccc(F)cc1
H 3.2460 -2.2488 0.1565
F 3.3427 -2.5547 -2.4025
H -0.6663 4.3350 -0.1634
C -1.0346 1.2569 0.1537
C -0.7132 3.1223 1.8659
H -1.4929 -1.9429 1.2661
C -0.1012 -1.7452 -1.7029
C -0.8616 2.5505 0.4575
O -1.0582 0.2630 2.3123
C 2.3019 -2.1050 -0.3470
C 1.1447 -1.7825 0.3490
C 1.0481 -2.0672 -2.4188
H -2.1691 -1.2090 -0.1986
F 0.3490 2.6507 2.4965
H -1.1040 1.0251 -0.9008
C 2.2282 -2.2415 -1.7225
O -0.8068 3.4591 -0.5350
H 1.1831 -1.6658 1.4244
C -1.1316 0.1351 1.1076
H 1.0348 -2.1846 -3.4919
C -1.3033 -1.2309 0.4653
F -0.5425 4.4628 1.7702
F -1.7897 2.9309 2.6096
C -0.0689 -1.6035 -0.3180
H -1.0347 -1.6099 -2.2333

Rotational constants (GHz): 0.947, 0.210, 0.202

**O=C(/C=C(\O)C(F)(F)F)Cc1ccc(F)cc1, C11H8F4O2**

25
O=C(/C=C(\O)C(F)(F)F)Cc1ccc(F)cc1
F 1.7418 -3.5616 -2.9850
C -0.9199 2.1224 -0.1954
C -0.9411 -1.3844 0.0721
C -1.0767 1.0186 0.6385
F 1.8964 -1.4128 -3.0010
H 0.2099 -3.3339 0.3280
H -2.6388 -0.4467 0.9119
H -1.3858 2.1274 -1.1719
C 0.4033 3.2036 1.4637
H -2.3211 0.0013 -0.7745
C 0.0435 -1.3756 -0.9993
H -0.0520 4.0917 -0.4237
C 0.8923 -2.4179 -1.1267
O -1.0096 -2.3175 0.8762
H -0.5842 0.1756 2.5510
F 1.1212 4.2634 1.8659
H 0.1011 -0.5455 -1.6833
C -1.8604 -0.1935 0.1948
C 1.9358 -2.4901 -2.2188
O 0.9237 -3.4804 -0.3432
H 0.7429 2.1493 3.2907
C -0.4724 1.0307 1.8970
C -0.1788 3.2277 0.2111
C 0.2713 2.1240 2.3199
F 3.1576 -2.5758 -1.6978

Rotational constants (GHz): 0.784, 0.219, 0.195

**C[C@H](CS)N=[N+]=[N-], C3H7N3S**

14
C[C@H](CS)N=[N+]=[N-]
H 1.6153 0.7761 -0.7375
S 0.5154 -0.0626 -2.7098
N -0.9115 0.9575 -0.0927
H -0.2535 1.0239 -2.5797
H 1.0520 0.3703 1.7117
H 1.0030 -1.3869 1.4912
H 1.7074 -0.9771 -0.9066
C 0.4203 -0.4690 1.4239
N -2.9942 0.9394 1.0262
H -0.7107 -1.1305 -0.2936
C 1.0425 -0.1177 -0.9809
C -0.0962 -0.2779 0.0075
N -1.9856 0.8943 0.5073
H -0.4040 -0.5397 2.1330

Rotational constants (GHz): 3.677, 1.268, 0.987

**O=C=C(CCO)C1CC1, C7H10O2**

19
O=C=C(CCO)C1CC1
H -1.3854 -1.8157 2.3188
H -1.6200 -2.1662 0.5498
H 1.8265 0.2575 0.4713
H 1.0787 -1.5260 1.9205
C -1.0547 -1.6425 1.3071
O -2.7481 -0.5219 -1.6592
H 1.8761 2.0546 -1.6795
C -0.5259 -0.2810 0.9722
C 1.4216 1.2077 -1.1678
C 0.4181 -1.4654 1.0676
H -0.0784 2.3411 -0.1573
H 0.8136 -1.8543 0.1403
O 2.1891 1.0156 0.0071
C -0.8295 0.3466 -0.3445
H -0.4728 0.4202 1.7962
C -0.0406 1.5211 -0.8789
H -0.5064 1.8804 -1.7985
H 1.4901 0.3373 -1.8278
C -1.8521 -0.1093 -1.0372

Rotational constants (GHz): 2.027, 1.349, 0.887